Calculated conformers (isolated molecules, atoms numbered as in the SMILES, hydrogens last, ±0.4 kJ/mol)

O=Cc1ccc2ccc(C(=O)O)nc2c1:

conformer	shape	ΔE (kJ/mol)
1	O1-C2-C3-C4 0°; C8-C9-C10-O11 0°; C9-C10-O12-H21 0°; hydrogen bond O12-H···N13 1.99 Å	0.00
2	O1-C2-C3-C4 179°; C8-C9-C10-O11 -1°; C9-C10-O12-H21 0°; hydrogen bond O12-H···N13 2.00 Å	4.90
3	O1-C2-C3-C4 0°; C8-C9-C10-O11 0°; C9-C10-O12-H21 180°	13.46
4	O1-C2-C3-C4 -179°; C8-C9-C10-O11 0°; C9-C10-O12-H21 -180°	19.72

O=Cc1ccc2ccc(C=O)nc2c1:

conformer	shape	ΔE (kJ/mol)
1	O1-C2-C3-C4 0°; C8-C9-C10-O11 1°	0.00
2	O1-C2-C3-C4 180°; C8-C9-C10-O11 0°	5.66
3	O1-C2-C3-C4 0°; C8-C9-C10-O11 179°	20.73
4	O1-C2-C3-C4 -179°; C8-C9-C10-O11 -180°	28.02

O=Cc1ccc2ccc(S)nc2c1:

conformer	shape	ΔE (kJ/mol)
1	O1-C2-C3-C4 0°; C8-C9-S10-H19 179°	0.00
2	O1-C2-C3-C4 0°; C8-C9-S10-H19 -1°	4.49
3	O1-C2-C3-C4 179°; C8-C9-S10-H19 -180°	5.14